## Enthalpies of isomers (computed, gas phase, 298.15 K)

### C9H12NP (±0.5 kcal/mol)

isomer: relative enthalpy (kcal/mol)
- CP(C)/C=C/c1ccncc1: 0.0
- C=CC[P@H]Cc1ccncc1: 8.2
- C#CCc1ccc(P(C)C)[nH]1: 28.3

### C7H8O2 (±0.4 kcal/mol)

- COc1cccc(O)c1: 0.0
- c1occ2c1CCCO2: 17.2
- C=CC=C=CC(=O)OC: 36.0
- C#C[C@H](C=C)OC(C)=O: 41.4
- C=CC1=C[C@H]1CC(=O)O: 42.5
- CC(=O)C=C=C[C@H]1CO1: 56.2
- C#C[C@H](C=O)/C=C/OC: 64.1
- C#CCC(O)(O)C#CC: 66.1

### C7H11Cl (±0.18 kcal/mol)

- C=C[C@H]1CC[C@H](Cl)C1: 0.0
- C=C[C@H]1CC[C@@H](Cl)C1: 0.2